Deprotonation enthalpies, computed (gas phase, 298.15 K, machine-learned potential, ±0.5 kcal/mol):

**COC(=O)c1cc(F)n[nH]1**

ion formed: atom, deprotonation enthalpy (kcal/mol)
COC(=O)c1cc(F)n[n-]1: N, 339.2

**COC(=O)c1cc(N(C)C)n[nH]1**

COC(=O)c1cc(N(C)C)n[n-]1: N, 346.0